Computed conformers (isolated molecules, atoms numbered as in the SMILES, hydrogens last, machine-learned potential, ±0.004 eV)

CC(C)CCCF:

conformer	shape	relative energy (eV)
1	C1-C2-C4-C5 -174°; C2-C4-C5-C6 177°; C4-C5-C6-F7 63°	0.000
2	C1-C2-C4-C5 -180°; C2-C4-C5-C6 60°; C4-C5-C6-F7 176°	0.027
3	C1-C2-C4-C5 -177°; C2-C4-C5-C6 -96°; C4-C5-C6-F7 -64°	0.079
4	C1-C2-C4-C5 81°; C2-C4-C5-C6 -65°; C4-C5-C6-F7 -168°	0.128

OCC[C@@]12CCSC[C@@H]1[C@@H](/C=C\c1nnco1)CC2:

conformer	shape	relative energy (eV)
1	H20-O1-C2-C3 -61°; O1-C2-C3-C4 -175°; C2-C3-C4-C5 -68°; C9-C10-C11-C12 -144°; C11-C12-C13-N14 -16°	0.000
2	H20-O1-C2-C3 59°; O1-C2-C3-C4 179°; C2-C3-C4-C5 -67°; C9-C10-C11-C12 -146°; C11-C12-C13-N14 -18°	0.007
3	H20-O1-C2-C3 -176°; O1-C2-C3-C4 -57°; C2-C3-C4-C5 -47°; C9-C10-C11-C12 -107°; C11-C12-C13-N14 -176°	0.013
4	H20-O1-C2-C3 -62°; O1-C2-C3-C4 176°; C2-C3-C4-C5 52°; C9-C10-C11-C12 -123°; C11-C12-C13-N14 172°	0.017
5	H20-O1-C2-C3 110°; O1-C2-C3-C4 -59°; C2-C3-C4-C5 -173°; C9-C10-C11-C12 61°; C11-C12-C13-N14 6°; hydrogen bond O1-H···N14 2.06 Å	0.030

OCC[C@@]12CCSC[C@H]1[C@@H](/C=C/c1nnco1)CC2:

conformer	shape	relative energy (eV)
1	H20-O1-C2-C3 176°; O1-C2-C3-C4 60°; C2-C3-C4-C5 45°; C9-C10-C11-C12 -116°; C11-C12-C13-N14 -180°; C3 on C4 axial; C19 on C4 equatorial; C10 on C9 equatorial	0.000
2	H20-O1-C2-C3 -63°; O1-C2-C3-C4 174°; C2-C3-C4-C5 50°; C9-C10-C11-C12 -117°; C11-C12-C13-N14 -180°; C3 on C4 axial; C19 on C4 equatorial; C10 on C9 equatorial	0.010
3	H20-O1-C2-C3 174°; O1-C2-C3-C4 59°; C2-C3-C4-C5 44°; C9-C10-C11-C12 -118°; C11-C12-C13-N14 -4°; C3 on C4 axial; C19 on C4 equatorial; C10 on C9 equatorial	0.023
4	H20-O1-C2-C3 -59°; O1-C2-C3-C4 177°; C2-C3-C4-C5 52°; C9-C10-C11-C12 -117°; C11-C12-C13-N14 0°; C3 on C4 axial; C19 on C4 equatorial; C10 on C9 equatorial	0.037
5	H20-O1-C2-C3 176°; O1-C2-C3-C4 171°; C2-C3-C4-C5 53°; C9-C10-C11-C12 136°; C11-C12-C13-N14 -179°; C3 on C4 axial; C19 on C4 equatorial; C10 on C9 equatorial	0.046

C1CNCC[C@@H]2COCC[C@@H]2C1:

conformer	shape	relative energy (eV)
1	C5 on C6 equatorial; C12 on C11 axial	0.000
2	C5 on C6 axial; C12 on C11 equatorial	0.082
3	differs in other angles	0.101
4	C5 on C6 axial; C12 on C11 equatorial	0.207
5	differs in other angles	0.254

C1CNCC[C@@H]2COCC[C@H]2C1:

conformer	shape	relative energy (eV)
1	C5 on C6 equatorial; C12 on C11 equatorial	0.000
2	C5 on C6 equatorial; C12 on C11 equatorial	0.032
3	C5 on C6 equatorial; C12 on C11 equatorial	0.037
4	differs in other angles	0.188
5	differs in other angles	0.210

CS(=O)(=O)CC(=O)/C=C\Cl:

conformer	shape	relative energy (eV)
1	C1-S2-C5-C6 -64°; S2-C5-C6-O7 94°; C5-C6-C8-C9 -165°	0.000
2	C1-S2-C5-C6 -71°; S2-C5-C6-O7 87°; C5-C6-C8-C9 1°	0.009
3	C1-S2-C5-C6 70°; S2-C5-C6-O7 -79°; C5-C6-C8-C9 48°	0.029